**Enthalpies of isomers of C8H13BN4O3, computed (isolated molecules, 298.15 K, ±3 kJ/mol)**

isomer	enthalpy above the lowest of these (kJ/mol)
O=C(c1ncn(B(O)O)n1)C1CCNCC1	0.0
CN(CC=O)[C@H]1C[C@H](B(O)O)c2nn[nH]c21	212.5
CC(C)(C)COc1nnn(C#CB(O)O)n1	343.1